Bond dissociation enthalpy by substituent, computed (gas phase, 298.15 K, from a machine-learned potential, ±0.5 kcal/mol):

substituent	molecule	product	bond dissociation enthalpy (kcal/mol)
carbamoyl	CS(=O)(=O)CNC(=O)OCC(N)=O	[CH2]S(C)(=O)=O + [NH]C(=O)OCC(N)=O	98.8
mercapto	CS(=O)(=O)CNC(=O)OCS	[CH2]S(C)(=O)=O + [NH]C(=O)OCS	99.7
methylthio	CSCOC(=O)NCS(C)(=O)=O	CSCOC([NH])=O + [CH2]S(C)(=O)=O	100.6
hydroxymethyl	CS(=O)(=O)CNC(=O)OCCO	[CH2]S(C)(=O)=O + [NH]C(=O)OCCO	100.9
methoxycarbonyl	COC(=O)COC(=O)NCS(C)(=O)=O	COC(=O)COC([NH])=O + [CH2]S(C)(=O)=O	101.5